# Conformers (computed, isolated molecules, atoms numbered as in the SMILES, hydrogens last, ±0.004 eV)

## FC(F)(F)C#C[C@H]1CC[C@H]2SCNC[C@@H]2C1

{"conformer": "1", "shape": "differs in other angles", "delta_e_ev": 0.000}
{"conformer": "2", "shape": "differs in other angles", "delta_e_ev": 0.091}
{"conformer": "3", "shape": "differs in other angles", "delta_e_ev": 0.126}
{"conformer": "4", "shape": "differs in other angles", "delta_e_ev": 0.188}
{"conformer": "5", "shape": "differs in other angles", "delta_e_ev": 0.194}

## FC(F)(F)C#C[C@H]1CC[C@@H]2SCNC[C@@H]2C1

{"conformer": "1", "shape": "C6 on C7 axial; S11 on C10 axial; C14 on C15 equatorial; C9 on C10 equatorial; C16 on C15 axial", "delta_e_ev": 0.000}
{"conformer": "2", "shape": "C6 on C7 equatorial; S11 on C10 equatorial; C14 on C15 axial; C9 on C10 axial; C16 on C15 equatorial", "delta_e_ev": 0.191}
{"conformer": "3", "shape": "differs in other angles", "delta_e_ev": 0.228}
{"conformer": "4", "shape": "differs in other angles", "delta_e_ev": 0.247}

## CC#Cc1ccc(NC(C)=O)cc1

{"conformer": "1", "shape": "C6-C7-N8-C9 -179°; C7-N8-C9-C10 178°", "delta_e_ev": 0.000}
{"conformer": "2", "shape": "C6-C7-N8-C9 -179°; C7-N8-C9-C10 -1°", "delta_e_ev": 0.156}

## CC(=O)O[C@H]1CCN(N(C)C)C1

{"conformer": "1", "shape": "C1-C2-O4-C5 179°; C2-O4-C5-C6 78°; C7-N8-N9-C10 42°", "delta_e_ev": 0.000}
{"conformer": "2", "shape": "C1-C2-O4-C5 -180°; C2-O4-C5-C6 174°; C7-N8-N9-C10 81°", "delta_e_ev": 0.000}
{"conformer": "3", "shape": "C1-C2-O4-C5 180°; C2-O4-C5-C6 80°; C7-N8-N9-C10 41°", "delta_e_ev": 0.000}
{"conformer": "4", "shape": "C1-C2-O4-C5 179°; C2-O4-C5-C6 75°; C7-N8-N9-C10 81°", "delta_e_ev": 0.007}
{"conformer": "5", "shape": "C1-C2-O4-C5 -179°; C2-O4-C5-C6 75°; C7-N8-N9-C10 -81°", "delta_e_ev": 0.009}

## C#CC1=CCC[C@H]1Cl

{"conformer": "1", "shape": "differs in other angles", "delta_e_ev": 0.000}
{"conformer": "2", "shape": "differs in other angles", "delta_e_ev": 0.042}

## O=C(O)CC(=O)C(F)(F)F

{"conformer": "1", "shape": "O1-C2-O3-H11 1°; O1-C2-C4-C5 8°; C2-C4-C5-O6 -97°; C4-C5-C7-F8 -163°", "delta_e_ev": 0.000}
{"conformer": "2", "shape": "O1-C2-O3-H11 0°; O1-C2-C4-C5 9°; C2-C4-C5-O6 -104°; C4-C5-C7-F8 96°", "delta_e_ev": 0.004}
{"conformer": "3", "shape": "O1-C2-O3-H11 -1°; O1-C2-C4-C5 150°; C2-C4-C5-O6 107°; C4-C5-C7-F8 -78°", "delta_e_ev": 0.013}
{"conformer": "4", "shape": "O1-C2-O3-H11 180°; O1-C2-C4-C5 -179°; C2-C4-C5-O6 0°; C4-C5-C7-F8 -60°; hydrogen bond O3-H···O6 1.80 Å", "delta_e_ev": 0.064}